Calculated reaction enthalpies from bond strengths (isolated molecules, 298.15 K, bond dissociation enthalpies in kJ/mol, ±2 kJ/mol):

COP(C)(=O)OCF + F (hydrogen fluoride) → FF (fluorine) + COP(C)(=O)OC: ΔH 487.8 kJ/mol
  broken: F-C in COP(C)(=O)OCF 489.8, F-H in F (hydrogen fluoride) 570.3
  formed: F-F in FF (fluorine) 160.4, C-H in COP(C)(=O)OC 411.9